Computed positions (Å) and forces (meV/Å, ±9), one bond to hydrogen stretched or pressed. Atoms in the order of the SMILES, hydrogens last

| molecule | bond | relaxed length (Å) | length (Å) | force on H, away from its neighbour (meV/Å) | energy above the relaxed shape (meV) |
| --- | --- | --- | --- | --- | --- |
| COC/C=C(/c1ccc(C(F)(F)F)cc1)C1CC1 | C1–H21 | 1.087 | 1.413 | -4586 | 1014 |

# COC/C=C(/c1ccc(C(F)(F)F)cc1)C1CC1

atom x y z Fx Fy Fz
C1 -3.838 0.476 -3.377 606 886 -3509
O2 -2.579 0.656 -2.770 -159 44 -444
C3 -2.636 0.393 -1.382 -98 -28 100
C4 -1.293 0.675 -0.804 8 15 -26
C5 -0.620 -0.117 0.045 -3 -4 20
C6 0.692 0.315 0.582 10 20 -27
C7 1.590 1.050 -0.197 -14 -11 -10
C8 2.810 1.468 0.319 -21 -5 5
C9 3.148 1.153 1.628 -7 -5 24
C10 4.472 1.560 2.199 -2 -1 -32
F11 5.313 0.518 2.291 5 3 3
F12 5.081 2.488 1.455 -2 -10 12
F13 4.347 2.059 3.435 0 3 15
C14 2.273 0.411 2.417 4 21 -40
C15 1.061 -0.010 1.891 4 -20 46
C16 -1.168 -1.421 0.534 4 -11 -6
C17 -0.288 -2.641 0.528 -8 15 -8
C18 -1.426 -2.538 -0.445 -8 -11 6
H19 -4.178 -0.560 -3.283 73 41 -286
H20 -4.590 1.133 -2.929 59 107 -278
H21 -3.697 0.796 -4.746 -493 -1048 4437
H22 -2.945 -0.639 -1.199 4 -11 3
H23 -3.385 1.051 -0.917 5 4 -1
H24 -0.868 1.629 -1.092 1 -2 1
H25 1.339 1.279 -1.224 6 -2 9
H26 3.496 2.030 -0.296 10 9 -11
H27 2.540 0.167 3.435 -1 -7 11
H28 0.388 -0.592 2.506 5 5 -11
H29 -1.868 -1.353 1.357 2 -1 -4
H30 0.712 -2.519 0.139 -4 -2 2
H31 -0.378 -3.336 1.349 1 -2 -3
H32 -1.180 -2.345 -1.479 0 -4 4
H33 -2.293 -3.161 -0.286 13 10 -1